Bond dissociation enthalpy by substituent, calculated (isolated molecules, 298.15 K, machine-learned potential, ±0.5 kcal/mol):

substituent: molecule | product | bond dissociation enthalpy (kcal/mol)
vinyl: C=CCC#CCO | [CH2]C=C + [C]#CCO | 110.1
phenyl: OCC#CCc1ccccc1 | [C]#CCO + [CH2]c1ccccc1 | 111.6
4-(trifluoromethyl)phenyl: OCC#CCc1ccc(C(F)(F)F)cc1 | [C]#CCO + [CH2]c1ccc(C(F)(F)F)cc1 | 112.0
acetamido: CC(=O)NCC#CCO | [CH2]NC(C)=O + [C]#CCO | 116.5
mercapto: OCC#CCS | [C]#CCO + [CH2]S | 116.6
acetyl: CC(=O)CC#CCO | [CH2]C(C)=O + [C]#CCO | 118.2
nitro: O=[N+]([O-])CC#CCO | [CH2][N+](=O)[O-] + [C]#CCO | 120.5
cyclopropyl: OCC#CCC1CC1 | [C]#CCO + [CH2]C1CC1 | 122.0
trifluoromethyl: OCC#CCC(F)(F)F | [C]#CCO + [CH2]C(F)(F)F | 125.6
H: CC#CCO | [CH3] + [C]#CCO | 125.8
hydroxymethyl: OCC#CCCO | [C]#CCO + [CH2]CO | 126.2
benzyl: OCC#CCCc1ccccc1 | [C]#CCO + [CH2]Cc1ccccc1 | 126.3
tert-butyl: CC(C)(C)CC#CCO | [CH2]C(C)(C)C + [C]#CCO | 126.6